# Calculated geometry (isolated molecules, Å, at the energy minimum)

18
C6H8BrNO2
C 0.8184 -0.3936 -2.0048
H -1.2397 1.6325 -0.0506
C -0.7324 0.6991 -0.2928
Br -0.9066 1.6733 -2.9363
N -0.9227 -2.3171 -2.3539
H -0.8759 -0.5543 3.8777
H 1.3525 -0.2006 -2.9329
H 0.4764 -1.2979 2.9794
C 0.0545 0.2726 0.9216
H -1.5108 -0.0380 -0.4921
O 1.2571 0.1839 0.9728
H 1.5378 -0.7209 -1.2538
C -0.1477 -1.4695 -2.2239
H 0.5862 0.3958 3.4890
C 0.1596 0.8880 -1.5041
C -0.0884 -0.3867 3.1533
O -0.7563 0.0176 1.9496
H 0.9379 1.6158 -1.2982

Structure: COC(=O)C[C@H](Br)CC#N

27
C11H13NO2
H -1.0379 0.9514 3.3877
C -0.6756 -2.7669 -0.2342
H 0.6660 1.0726 2.8756
H -2.4866 0.0319 -0.4550
H 2.8048 2.0273 -1.6257
C 2.0464 1.3204 -1.3154
O -1.8166 1.6229 1.0720
O 0.8180 3.2986 1.4118
C 1.9466 0.0777 -1.9214
C -0.7511 1.0903 1.2843
C -0.3076 0.6431 2.6457
H -0.2126 -0.4433 2.6377
C 1.1789 1.6597 -0.2776
H 2.6236 -0.1987 -2.7168
H -2.3152 -1.2497 -1.6780
C 1.3823 2.9575 0.3971
H 0.8848 -1.7766 -1.9923
H 2.1241 3.6175 -0.0860
H 0.3117 -3.0047 0.1563
C 0.1872 0.7674 0.1422
H -1.4167 -3.3393 0.3208
N -0.9579 -1.3544 -0.0482
C -2.2702 -1.0207 -0.6046
H -0.7282 -3.0837 -1.2846
H -3.0277 -1.6112 -0.0918
C 0.9626 -0.8131 -1.5097
C 0.0669 -0.4760 -0.4897

Structure: CC(=O)c1c(C=O)cccc1N(C)C

26
C9H11F3O3
H 2.3048 1.5620 -5.9390
H 0.8417 -0.5415 -2.2914
H 1.4785 -2.0527 1.5608
C -1.6476 -0.6610 1.8325
O -2.0881 0.6955 1.6882
F -4.1428 0.2000 0.9909
H -1.8146 -0.9908 2.8574
H 0.3378 0.0936 2.0657
C 1.0984 0.1163 -0.2954
O 2.0273 0.3373 0.4386
C 2.3954 0.9716 -2.2601
H 3.2096 0.2915 -2.0125
C 0.4259 -2.0479 1.8305
C -0.1765 -0.6948 1.5188
H 0.2462 1.0688 -1.9815
C 2.3310 1.3961 -4.8910
C 1.0731 0.3895 -1.7739
C 2.3739 1.2109 -3.7011
C -3.3991 0.8849 1.8675
H -0.0873 -2.8313 1.2739
H 0.3433 -2.2620 2.8951
O -0.0683 -0.4157 0.1115
H 2.6024 1.9029 -1.7345
F -3.6600 2.1695 1.7198
F -3.8085 0.5088 3.0864
H -2.1967 -1.3017 1.1430

Structure: C#CCCC(=O)O[C@H](C)COC(F)(F)F

27
C11H12FNO2
C -2.3123 2.9228 0.7429
H 1.1208 0.8354 -1.8354
H 0.9735 2.4921 0.1519
O -1.1340 -2.6888 -1.1814
H 2.8175 -1.1214 1.7793
H -0.5880 4.0362 1.3355
H -3.9042 1.6805 0.0496
H 2.8932 -2.3988 0.5543
H 0.3574 -4.3991 -1.0324
C 0.2349 -1.5923 0.4702
H 4.1498 -1.1578 0.6278
H -0.1882 -0.3486 -1.9754
H -0.6688 -1.0786 0.7923
F -3.1504 3.7573 1.3817
C -1.9595 0.9878 -0.6016
C -0.0935 2.3127 0.1258
C -2.8368 1.8422 0.0604
C 3.0863 -1.3423 0.7443
C -0.5848 1.2141 -0.5809
C 0.3709 0.2778 -1.2780
H -2.3486 0.1321 -1.1384
C -0.1822 -2.7104 -0.4455
C -0.9529 3.1777 0.7915
N 2.3628 -0.4781 -0.1801
C 1.1047 -0.6077 -0.3013
O 0.6723 -3.7520 -0.3880
H 0.7602 -1.9930 1.3309

Structure: C/N=C(\CC(=O)O)Cc1ccc(F)cc1

32
C9H19N3O
H -0.4764 -1.7988 -3.4707
H -1.1934 -0.3758 -3.1816
H 0.7688 3.0531 -0.2312
H -0.8291 3.5972 -0.7624
H 0.5560 -2.1868 -0.2196
C 0.5837 0.4721 -1.2475
H 0.8845 1.1794 1.3832
C -0.0540 -1.8718 1.7944
H 1.1903 0.0177 -3.2462
H -1.1113 -0.3865 -0.2747
H 0.1969 -3.3044 3.1850
C -0.1488 0.9113 1.1018
C -0.0808 -0.1300 -0.0100
H 1.3586 -1.3281 -2.1307
H 1.5881 -2.7565 2.5390
C -0.8141 0.2971 2.3188
H -1.1830 1.4911 -1.9558
C 0.7025 -0.5046 -2.4131
N -0.5939 -1.0790 -2.7712
C -0.2493 2.7176 -0.4837
H -0.8483 1.0021 3.1498
H 1.6603 -1.1802 0.7281
C 0.6049 -1.3849 0.5158
C -0.1653 1.7437 -1.6476
O -0.0875 -0.8272 2.7749
H 0.3346 2.2224 -2.4929
H -1.0909 -2.1609 1.5822
N -0.9027 2.0696 0.6481
H -1.8425 0.0163 2.0593
H 1.6065 0.7614 -0.9722
H -0.9965 2.7312 1.4089
N 0.6321 -3.0078 2.3218

Structure: NC[C@H]1CCN[C@H]2CO[C@H](N)C[C@H]12